Enthalpies of isomers of C7H11F3OS, computed (gas phase, 298.15 K, ±0.2 kcal/mol)

{"isomer": "CS[C@@H]1CCC[C@H](C(F)(F)F)O1", "delta_h_relative_to_the_lowest_isomer_listed_kcal_per_mol": 1.4}
{"isomer": "CS[C@@H]1CCC[C@@H](C(F)(F)F)O1", "delta_h_relative_to_the_lowest_isomer_listed_kcal_per_mol": 0.0}